**Geometry, calculated (isolated molecules, Å, at the energy minimum)**

OC[C@H]1C[C@@H]1Cl, C4H7ClO:

13
C4H7ClO
Cl -0.040 -1.978 1.985
H 1.606 -1.728 -0.376
C -0.170 -0.394 -0.327
H -0.803 -1.198 -0.675
C 0.394 -0.562 1.049
H 0.154 1.711 -0.373
H -1.984 1.157 0.535
C 1.288 -0.725 -0.136
H 2.018 0.051 -0.315
H 0.514 0.311 1.673
C -0.562 0.983 -0.774
O -1.887 1.318 -0.406
H -0.528 1.052 -1.860

Rotational constants (GHz): 5.594, 1.579, 1.314

COC(=O)CC(C)(C)N, C6H13NO2:

22
C6H13NO2
H -1.612 1.837 1.580
H 1.708 -0.407 0.072
C 1.086 1.616 1.700
H -1.168 -1.835 -3.177
C -1.179 1.396 0.681
H 2.013 1.104 1.954
H 1.311 2.453 1.040
C 0.108 0.649 1.042
H -0.485 -0.099 2.844
C 0.776 0.087 -0.212
H 0.654 2.018 2.618
H 0.424 -2.246 -3.874
C -0.152 -2.155 -2.961
O 0.524 -1.166 -2.177
N -0.109 -0.459 1.975
H 1.040 0.891 -0.900
H -0.184 -3.102 -2.429
H -0.800 -1.091 1.587
O -1.033 -1.485 -0.601
C -0.032 -0.927 -0.979
H -0.982 2.202 -0.028
H -1.910 0.719 0.245

Rotational constants (GHz): 3.444, 0.894, 0.846

CS(=O)(=O)c1cc(Br)ccn1, C6H6BrNO2S:

17
C6H6BrNO2S
H 0.968 2.900 0.372
C 1.645 0.287 -1.645
H 2.321 2.331 -1.637
S -0.806 -1.404 1.040
C 1.708 1.584 -1.157
C 0.161 -0.219 0.116
O -1.036 -2.519 0.169
C 0.953 1.897 -0.031
N 0.188 1.014 0.612
Br 2.627 -0.191 -3.172
C 0.848 -0.654 -1.008
H -2.108 0.379 1.822
C -2.323 -0.550 1.303
H 0.752 -1.672 -1.353
O -0.171 -1.598 2.307
H -2.801 -0.373 0.343
H -2.927 -1.212 1.918

Rotational constants (GHz): 1.623, 0.340, 0.299